# Computed bond dissociation enthalpies (gas phase, 298.15 K, ±0.02 eV)

## CC1COC(S(C)(=O)=O)C1

bond	radicals formed	bond dissociation enthalpy (eV)
C-S	CC1C[CH]OC1 + C[S](=O)=O	2.974
C-S	CC1COC([S](=O)=O)C1 + methyl radical, [CH3]	3.081
C-C	methyl radical, [CH3] + CS(=O)(=O)C1C[CH]CO1	3.851
C-H	CC1CO[C](S(C)(=O)=O)C1 + hydrogen atom, [H]	4.107
C-H	C[C]1COC(S(C)(=O)=O)C1 + hydrogen atom, [H]	4.186
C-H	CC1[CH]OC(S(C)(=O)=O)C1 + hydrogen atom, [H]	4.221
C-H	CC1[CH]C(S(C)(=O)=O)OC1 + hydrogen atom, [H]	4.279
C-H	[CH2]C1COC(S(C)(=O)=O)C1 + hydrogen atom, [H]	4.407
C-H	[CH2]S(=O)(=O)C1CC(C)CO1 + hydrogen atom, [H]	4.548

## CC(CCC#N)P(=O)(O)O

bond	radicals formed	bond dissociation enthalpy (eV)
C-C	[CH2]C(C)P(=O)(O)O + [CH2]C#N	3.620
C-C	methyl radical, [CH3] + N#CCC[CH]P(=O)(O)O	3.851
C-C	C[CH]P(=O)(O)O + [CH2]CC#N	3.868
C-P	C[CH]CCC#N + O=[P](O)O	3.931
C-H	CC(C[CH]C#N)P(=O)(O)O + hydrogen atom, [H]	4.074
C-H	C[C](CCC#N)P(=O)(O)O + hydrogen atom, [H]	4.151
C-H	CC([CH]CC#N)P(=O)(O)O + hydrogen atom, [H]	4.305
C-H	[CH2]C(CCC#N)P(=O)(O)O + hydrogen atom, [H]	4.414
O-H	CC(CCC#N)P([O])(=O)O + hydrogen atom, [H]	5.030
O-P	CC(CCC#N)[P](=O)O + hydroxyl radical, [OH]	5.262
C-C	[CH2]CC(C)P(=O)(O)O + [C]#N	5.285

## CC(=O)OC(=O)Cc1ccncc1

bond	radicals formed	bond dissociation enthalpy (eV)
C-C	CC(=O)O[C]=O + [CH2]c1ccncc1	3.390
C-H	CC(=O)OC(=O)[CH]c1ccncc1 + hydrogen atom, [H]	3.760
C-O	CC([O])=O + O=[C]Cc1ccncc1	3.917
C-O	acetyl radical, C[C]=O + [O]C(=O)Cc1ccncc1	3.950
C-C	methyl radical, [CH3] + O=[C]OC(=O)Cc1ccncc1	4.012
C-C	[CH2]C(=O)OC(C)=O + [c]1ccncc1	4.246
C-H	[CH2]C(=O)OC(=O)Cc1ccncc1 + hydrogen atom, [H]	4.282
C-H	CC(=O)OC(=O)Cc1c[c]ncc1 + hydrogen atom, [H]	4.659
C-H	CC(=O)OC(=O)Cc1[c]cncc1 + hydrogen atom, [H]	4.922

## NCc1ccc(C2CC2)nc1

bond	radicals formed	bond dissociation enthalpy (eV)
C-N	amino radical, [NH2] + [CH2]c1ccc(C2CC2)nc1	3.171
C-H	N[CH]c1ccc(C2CC2)nc1 + hydrogen atom, [H]	3.484
C-C	[CH2]N + [c]1ccc(C2CC2)nc1	4.181
N-H	[NH]Cc1ccc(C2CC2)nc1 + hydrogen atom, [H]	4.373
C-H	NCc1ccc([C]2CC2)nc1 + hydrogen atom, [H]	4.386
C-H	NCc1[c]nc(C2CC2)cc1 + hydrogen atom, [H]	4.621
C-H	NCc1ccc(C2[CH]C2)nc1 + hydrogen atom, [H]	4.719
C-C	NCc1cc[c]nc1 + [CH]1CC1	4.803
C-H	NCc1c[c]c(C2CC2)nc1 + hydrogen atom, [H]	4.885
C-H	NCc1[c]cc(C2CC2)nc1 + hydrogen atom, [H]	4.891

## N#Cc1ccc(C2C=CC(Cl)C=C2)cc1

bond	radicals formed	bond dissociation enthalpy (eV)
C-Cl	N#Cc1ccc(C2C=C[CH]C=C2)cc1 + chlorine atom, [Cl]	2.648
C-H	N#Cc1ccc([C]2C=CC(Cl)C=C2)cc1 + hydrogen atom, [H]	3.044
C-H	N#Cc1ccc(C2C=C[C](Cl)C=C2)cc1 + hydrogen atom, [H]	3.298
C-C	N#Cc1cc[c]cc1 + ClC1C=C[CH]C=C1	3.394
C-H	N#Cc1ccc(C2[C]=CC(Cl)C=C2)cc1 + hydrogen atom, [H]	4.814
C-H	N#Cc1ccc(C2C=[C]C(Cl)C=C2)cc1 + hydrogen atom, [H]	4.848
C-H	N#Cc1c[c]c(C2C=CC(Cl)C=C2)cc1 + hydrogen atom, [H]	4.911
C-H	N#Cc1[c]cc(C2C=CC(Cl)C=C2)cc1 + hydrogen atom, [H]	4.961
C-C	[C]#N + ClC1C=CC(c2cc[c]cc2)C=C1	5.813

## CSC1CC(=O)N(C2CC2)C1

bond	radicals formed	bond dissociation enthalpy (eV)
C-S	C[S] + O=C1C[CH]CN1C1CC1	3.072
C-S	methyl radical, [CH3] + O=C1CC([S])CN1C1CC1	3.220
C-H	CSC1[CH]N(C2CC2)C(=O)C1 + hydrogen atom, [H]	3.975
C-H	CS[C]1CC(=O)N(C2CC2)C1 + hydrogen atom, [H]	3.976
C-H	[CH2]SC1CC(=O)N(C2CC2)C1 + hydrogen atom, [H]	4.071
C-H	CSC1[CH]C(=O)N(C2CC2)C1 + hydrogen atom, [H]	4.071
C-H	CSC1CC(=O)N([C]2CC2)C1 + hydrogen atom, [H]	4.399
C-N	CSC1C[N]C(=O)C1 + [CH]1CC1	4.441
C-H	CSC1CC(=O)N(C2[CH]C2)C1 + hydrogen atom, [H]	4.753